Computed bond dissociation enthalpies (gas phase, 298.15 K, machine-learned potential, ±2 kJ/mol)

**CC(=O)CCCF**

bond,radicals formed,bond dissociation enthalpy (kJ/mol)
C-C,methyl radical ([CH3]) + O=[C]CCCF,356
C-C,acetyl radical (C[C]=O) + [CH2]CCF,354
C-C,[CH2]C(C)=O + [CH2]CF,359
C-C,[CH2]CC(C)=O + [CH2]F,388
C-F,[CH2]CCC(C)=O + fluorine atom ([F]),477
C-H,[CH2]C(=O)CCCF + hydrogen atom ([H]),403
C-H,CC(=O)[CH]CCF + hydrogen atom ([H]),388
C-H,CC(=O)C[CH]CF + hydrogen atom ([H]),422
C-H,CC(=O)CC[CH]F + hydrogen atom ([H]),418

**CC(=O)CCCOP(=O)(O)O**

bond,radicals formed,bond dissociation enthalpy (kJ/mol)
C-C,methyl radical ([CH3]) + O=[C]CCCOP(=O)(O)O,363
C-C,acetyl radical (C[C]=O) + [CH2]CCOP(=O)(O)O,368
C-C,[CH2]C(C)=O + [CH2]COP(=O)(O)O,373
C-C,[CH2]CC(C)=O + [CH2]OP(=O)(O)O,396
C-O,[CH2]CCC(C)=O + [O]P(=O)(O)O,409
O-P,CC(=O)CCC[O] + O=[P](O)O,484
O-P,CC(=O)CCCO[P](=O)O + hydroxyl radical ([OH]),520
C-H,[CH2]C(=O)CCCOP(=O)(O)O + hydrogen atom ([H]),406
C-H,CC(=O)[CH]CCOP(=O)(O)O + hydrogen atom ([H]),400
C-H,CC(=O)C[CH]COP(=O)(O)O + hydrogen atom ([H]),415
C-H,CC(=O)CC[CH]OP(=O)(O)O + hydrogen atom ([H]),407
O-H,CC(=O)CCCOP([O])(=O)O + hydrogen atom ([H]),479

**CC(=O)NCCCC(C)(C)C**

bond,radicals formed,bond dissociation enthalpy (kJ/mol)
C-C,methyl radical ([CH3]) + CC(C)(C)CCCN[C]=O,369
C-N,acetyl radical (C[C]=O) + CC(C)(C)CCC[NH],402
C-N,CC([NH])=O + [CH2]CCC(C)(C)C,401
C-C,[CH2]NC(C)=O + [CH2]CC(C)(C)C,346
C-C,[CH2]CNC(C)=O + [CH2]C(C)(C)C,375
C-C,[CH2]CCNC(C)=O + tert-butyl radical (C[C](C)C),359
C-C,C[C](C)CCCNC(C)=O + methyl radical ([CH3]),363
C-H,[CH2]C(=O)NCCCC(C)(C)C + hydrogen atom ([H]),412
N-H,CC(=O)[N]CCCC(C)(C)C + hydrogen atom ([H]),449
C-H,CC(=O)N[CH]CCC(C)(C)C + hydrogen atom ([H]),391
C-H,CC(=O)NC[CH]CC(C)(C)C + hydrogen atom ([H]),412
C-H,CC(=O)NCC[CH]C(C)(C)C + hydrogen atom ([H]),411
C-H,[CH2]C(C)(C)CCCNC(C)=O + hydrogen atom ([H]),429

**CC(=O)NCCCC(C)C**

bond,radicals formed,bond dissociation enthalpy (kJ/mol)
C-C,methyl radical ([CH3]) + CC(C)CCCN[C]=O,369
C-N,acetyl radical (C[C]=O) + CC(C)CCC[NH],403
C-N,CC([NH])=O + [CH2]CCC(C)C,402
C-C,[CH2]NC(C)=O + [CH2]CC(C)C,348
C-C,[CH2]CNC(C)=O + [CH2]C(C)C,376
C-C,[CH2]CCNC(C)=O + isopropyl radical (C[CH]C),366
C-C,C[CH]CCCNC(C)=O + methyl radical ([CH3]),369
C-H,[CH2]C(=O)NCCCC(C)C + hydrogen atom ([H]),412
N-H,CC(=O)[N]CCCC(C)C + hydrogen atom ([H]),450
C-H,CC(=O)N[CH]CCC(C)C + hydrogen atom ([H]),391
C-H,CC(=O)NC[CH]CC(C)C + hydrogen atom ([H]),413
C-H,CC(=O)NCC[CH]C(C)C + hydrogen atom ([H]),414
C-H,C[C](C)CCCNC(C)=O + hydrogen atom ([H]),405
C-H,[CH2]C(C)CCCNC(C)=O + hydrogen atom ([H]),425

**CC(=O)NCCCC(F)(F)F**

bond,radicals formed,bond dissociation enthalpy (kJ/mol)
C-C,methyl radical ([CH3]) + O=[C]NCCCC(F)(F)F,372
C-N,acetyl radical (C[C]=O) + [NH]CCCC(F)(F)F,403
C-N,CC([NH])=O + [CH2]CCC(F)(F)F,403
C-C,[CH2]NC(C)=O + [CH2]CC(F)(F)F,354
C-C,[CH2]CNC(C)=O + [CH2]C(F)(F)F,394
C-C,[CH2]CCNC(C)=O + F[C](F)F,427
C-F,CC(=O)NCCC[C](F)F + fluorine atom ([F]),536
C-H,[CH2]C(=O)NCCCC(F)(F)F + hydrogen atom ([H]),416
N-H,CC(=O)[N]CCCC(F)(F)F + hydrogen atom ([H]),449
C-H,CC(=O)N[CH]CCC(F)(F)F + hydrogen atom ([H]),395
C-H,CC(=O)NC[CH]CC(F)(F)F + hydrogen atom ([H]),417
C-H,CC(=O)NCC[CH]C(F)(F)F + hydrogen atom ([H]),426

**CC(=O)NCCCC(N)=O**

bond,radicals formed,bond dissociation enthalpy (kJ/mol)
C-C,methyl radical ([CH3]) + NC(=O)CCCN[C]=O,376
C-N,acetyl radical (C[C]=O) + [NH]CCCC(N)=O,416
C-N,CC([NH])=O + [CH2]CCC(N)=O,420
C-C,[CH2]NC(C)=O + [CH2]CC(N)=O,368
C-C,[CH2]CNC(C)=O + [CH2]C(N)=O,383
C-C,[CH2]CCNC(C)=O + N[C]=O,384
C-N,CC(=O)NCCC[C]=O + amino radical ([NH2]),427
C-H,[CH2]C(=O)NCCCC(N)=O + hydrogen atom ([H]),417
N-H,CC(=O)[N]CCCC(N)=O + hydrogen atom ([H]),453
C-H,CC(=O)N[CH]CCC(N)=O + hydrogen atom ([H]),391
C-H,CC(=O)NC[CH]CC(N)=O + hydrogen atom ([H]),414
C-H,CC(=O)NCC[CH]C(N)=O + hydrogen atom ([H]),401
N-H,CC(=O)NCCCC([NH])=O + hydrogen atom ([H]),472

**CC(=O)NCCCC1CC1**

bond,radicals formed,bond dissociation enthalpy (kJ/mol)
C-C,methyl radical ([CH3]) + O=[C]NCCCC1CC1,369
C-N,acetyl radical (C[C]=O) + [NH]CCCC1CC1,404
C-N,CC([NH])=O + [CH2]CCC1CC1,402
C-C,[CH2]NC(C)=O + [CH2]CC1CC1,350
C-C,[CH2]CNC(C)=O + [CH2]C1CC1,366
C-C,[CH2]CCNC(C)=O + [CH]1CC1,413
C-H,[CH2]C(=O)NCCCC1CC1 + hydrogen atom ([H]),416
N-H,CC(=O)[N]CCCC1CC1 + hydrogen atom ([H]),449
C-H,CC(=O)N[CH]CCC1CC1 + hydrogen atom ([H]),392
C-H,CC(=O)NC[CH]CC1CC1 + hydrogen atom ([H]),415
C-H,CC(=O)NCC[CH]C1CC1 + hydrogen atom ([H]),404
C-H,CC(=O)NCCC[C]1CC1 + hydrogen atom ([H]),445
C-H,CC(=O)NCCCC1[CH]C1 + hydrogen atom ([H]),455

**CC(=O)NCCCCCO**

bond,radicals formed,bond dissociation enthalpy (kJ/mol)
C-C,methyl radical ([CH3]) + O=[C]NCCCCCO,378
C-N,acetyl radical (C[C]=O) + [NH]CCCCCO,412
C-N,CC([NH])=O + [CH2]CCCCO,410
C-C,[CH2]NC(C)=O + [CH2]CCCO,358
C-C,[CH2]CNC(C)=O + [CH2]CCO,385
C-C,[CH2]CCNC(C)=O + [CH2]CO,382
C-C,[CH2]CCCNC(C)=O + [CH2]O,370
C-O,[CH2]CCCCNC(C)=O + hydroxyl radical ([OH]),402
C-H,[CH2]C(=O)NCCCCCO + hydrogen atom ([H]),421
N-H,CC(=O)[N]CCCCCO + hydrogen atom ([H]),453
C-H,CC(=O)N[CH]CCCCO + hydrogen atom ([H]),402
C-H,CC(=O)NC[CH]CCCO + hydrogen atom ([H]),407
C-H,CC(=O)NCC[CH]CCO + hydrogen atom ([H]),405
C-H,CC(=O)NCCC[CH]CO + hydrogen atom ([H]),410
C-H,CC(=O)NCCCC[CH]O + hydrogen atom ([H]),391
O-H,CC(=O)NCCCCC[O] + hydrogen atom ([H]),443